# Computed enthalpies of isomers (isolated molecules, 298.15 K)

## C9H18NOPS (±0.6 kcal/mol)

| isomer | relative enthalpy (kcal/mol) |
| --- | --- |
| C=CN1CC[C@@H]([P@](C)CO)[C@@H](S)C1 | 12.5 |
| CP(C)[C@@H]1CCC[C@H]2SCO[C@H]2N1 | 0.0 |

## C10H11NO3 (±0.2 kcal/mol)

| isomer | relative enthalpy (kcal/mol) |
| --- | --- |
| O=C(CCO)c1ccc(/C=N\O)cc1 | 2.3 |
| O=C(CCO)c1ccc(/C=N/O)cc1 | 0.0 |

## C4H7Cl2N (±0.17 kcal/mol)

| isomer | relative enthalpy (kcal/mol) |
| --- | --- |
| ClC/C=N\CCCl | 4.0 |
| ClC/C=N/CCCl | 0.0 |

## C12H19N5O4S (±0.9 kcal/mol)

| isomer | relative enthalpy (kcal/mol) |
| --- | --- |
| CNc1ccnc(S(=O)(=O)[C@@H]2C[C@H](C(=O)OC)CNCN2)n1 | 15.2 |
| NS(=O)(=O)[C@@H]1C[C@@H]2CCN[C@@H]2[C@]1(CO)NC(=O)n1cccn1 | 0.0 |

## C14H22O5S (±0.3 kcal/mol)

| isomer | relative enthalpy (kcal/mol) |
| --- | --- |
| O=C(O)[C@@]1(O)CCCC[C@H]1O[C@@H]1C[C@@H]2OCCC[C@@H]2S1 | 4.2 |
| O=C(O)[C@@]1(O)CCCC[C@H]1O[C@@H]1C[C@H]2OCCC[C@@H]2S1 | 4.1 |
| O=C(O)[C@@]1(O)CCCC[C@@H]1O[C@@H]1C[C@@H]2OCCC[C@@H]2S1 | 1.1 |
| O=C(O)[C@@]1(O)CCCC[C@H]1O[C@@H]1C[C@H]2OCCC[C@H]2S1 | 0.0 |

## C11H22BNO6 (±0.3 kcal/mol)

| isomer | relative enthalpy (kcal/mol) |
| --- | --- |
| CN[C@@H]1OOCC[C@H](B(O)O)[C@@H]1[C@@H](C)CC(=O)OC | 4.9 |
| CN[C@@H]1OOCC[C@@H](B(O)O)[C@@H]1[C@@H](C)CC(=O)OC | 4.7 |
| CN[C@@H]1OOCC[C@@H](B(O)O)[C@H]1[C@@H](C)CC(=O)OC | 2.4 |
| CN[C@@H]1OOCC[C@@H](B(O)O)[C@H]1[C@H](C)CC(=O)OC | 0.0 |